Computed isomers of C6H8ClNO3 (isolated molecules, 298.15 K, ±0.2 kcal/mol)

isomer: relative enthalpy (kcal/mol)
C=C(CCl)CO/C=C\[N+](=O)[O-]: 4.1
C=C(CCl)CO/C=C/[N+](=O)[O-]: 0.0